## Computed enthalpies of isomers (isolated molecules, 298.15 K, machine-learned potential, ±0.8 kJ/mol)

### C8H13F

{"isomer": "F[C@H]1CC[C@H]2CC[C@H]2C1", "relative_enthalpy_kj_per_mol": 0}
{"isomer": "F[C@H]1CC[C@@H]2CC[C@@H]2C1", "relative_enthalpy_kj_per_mol": 0}
{"isomer": "F[C@H]1CC[C@H]2CC[C@@H]2C1", "relative_enthalpy_kj_per_mol": 21}
{"isomer": "F[C@H]1CC[C@@H]2CC[C@H]2C1", "relative_enthalpy_kj_per_mol": 21}

### C4H9BO4Si

{"isomer": "O=C1OC[C@H]([SiH3])[C@H]1B(O)O", "relative_enthalpy_kj_per_mol": 0}
{"isomer": "O=C1OC[C@H]([SiH3])[C@@H]1B(O)O", "relative_enthalpy_kj_per_mol": 8}